Effects of one substituent (computed, gas phase, 298.15 K, machine-learned potential, ±0.6 kcal/mol)

**Bond dissociation enthalpy**

substituent	molecule	product	bond dissociation enthalpy (kcal/mol)
4-(trifluoromethyl)phenyl	NCC(CCl)c1ccc(C(F)(F)F)cc1	NC[C](CCl)c1ccc(C(F)(F)F)cc1 + [H]	87.8
hydroxy	NCC(O)CCl	NC[C](O)CCl + [H]	90.5
cyano	N#CC(CN)CCl	N#C[C](CN)CCl + [H]	92.1
carboxy	NCC(CCl)C(=O)O	NC[C](CCl)C(=O)O + [H]	92.9
phenoxy	NCC(CCl)Oc1ccccc1	NC[C](CCl)Oc1ccccc1 + [H]	95.1
carboxymethyl	NCC(CCl)CC(=O)O	NC[C](CCl)CC(=O)O + [H]	96.0
H	NCCCCl	NC[CH]CCl + [H]	98.4

**Deprotonation enthalpy**

substituent	molecule	product	deprotonation enthalpy (kcal/mol)
nitro	CS(=O)(=O)CNC(=O)OC[N+](=O)[O-]	CS(=O)(=O)CNC(=O)O[CH-][N+](=O)[O-]	342.3
formyl	CS(=O)(=O)CNC(=O)OCC=O	CS(=O)(=O)CNC(=O)O[CH-]C=O	345.6
acetyl	CC(=O)COC(=O)NCS(C)(=O)=O	CC(=O)[CH-]OC(=O)NCS(C)(=O)=O	349.1
carboxy	CS(=O)(=O)CNC(=O)OCC(=O)O	CS(=O)(=O)CNC(=O)O[CH-]C(=O)O	353.6
methylsulfonyl	CS(=O)(=O)CNC(=O)OCS(C)(=O)=O	CS(=O)(=O)[CH-]OC(=O)NCS(C)(=O)=O	355.6
methoxycarbonyl	COC(=O)COC(=O)NCS(C)(=O)=O	COC(=O)[CH-]OC(=O)NCS(C)(=O)=O	357.1
carbamoyl	CS(=O)(=O)CNC(=O)OCC(N)=O	CS(=O)(=O)CNC(=O)O[CH-]C(N)=O	357.3
cyano	CS(=O)(=O)CNC(=O)OCC#N	CS(=O)(=O)CNC(=O)O[CH-]C#N	358.0

**Proton affinity**

substituent	molecule	product	proton affinity (kcal/mol)
H	CC(=O)CP(C)C	CC(=[OH+])CP(C)C	204.6
4-chlorophenyl	CP(C)CC(=O)Cc1ccc(Cl)cc1	CP(C)CC(=[OH+])Cc1ccc(Cl)cc1	208.0
methylthio	CSCC(=O)CP(C)C	CSCC(=[OH+])CP(C)C	208.6
2-furyl	CP(C)CC(=O)Cc1ccco1	CP(C)CC(=[OH+])Cc1ccco1	209.7
hydroxymethyl	CP(C)CC(=O)CCO	CP(C)CC(=[OH+])CCO	212.2
acetyl	CC(=O)CC(=O)CP(C)C	CC(=O)CC(=[OH+])CP(C)C	213.9
methoxycarbonyl	COC(=O)CC(=O)CP(C)C	COC(=O)CC(=[OH+])CP(C)C	214.2